Isomers (calculated, gas phase, 298.15 K, from a machine-learned potential, ±0.3 kcal/mol)

C13H19N3O5S:

| isomer | ΔH relative to the lowest isomer listed (kcal/mol) |
| --- | --- |
| COc1cnc(CCC[C@H]2C[C@@H](NOC(=O)O)SN2)cc1O | 1.4 |
| COc1cnc(CCC[C@H]2C[C@H](NOC(=O)O)SN2)cc1O | 0.0 |

C11H12O2:

| isomer | ΔH relative to the lowest isomer listed (kcal/mol) |
| --- | --- |
| C/C(=C/c1ccc(C)cc1)C(=O)O | 3.9 |
| C/C(=C\c1ccc(C)cc1)C(=O)O | 0.0 |

C5H6BrF:

| isomer | ΔH relative to the lowest isomer listed (kcal/mol) |
| --- | --- |
| C=C(Br)/C=C/CF | 15.1 |
| F[C@H]1CCC=C1Br | 0.0 |
| C#CC[C@H](F)CBr | 27.7 |
| C#CCC[C@H](F)Br | 28.2 |

C10H11F3O:

| isomer | ΔH relative to the lowest isomer listed (kcal/mol) |
| --- | --- |
| C=C[C@H](C#CC)OC/C=C/C(F)(F)F | 0.0 |
| C=C[C@H](C#CC)OC/C=C\C(F)(F)F | 3.1 |

C3H7FN2O2:

| isomer | ΔH relative to the lowest isomer listed (kcal/mol) |
| --- | --- |
| NCOC(=O)[C@H](N)F | 23.1 |
| N[C@H](F)C(=O)NCO | 20.1 |
| CN(C)N(F)C(=O)O | 84.6 |
| CN(CCF)[N+](=O)[O-] | 109.7 |
| COCNC(=O)NF | 78.9 |
| NC(N)C(=O)OCF | 27.6 |
| NC(=O)C[C@](N)(O)F | 0.0 |
| N[C@H](CF)C[N+](=O)[O-] | 93.2 |

C8H9ClO2:

| isomer | ΔH relative to the lowest isomer listed (kcal/mol) |
| --- | --- |
| C#CC[C@H](O)/C=C\C(=O)CCl | 0.9 |
| C#CC[C@H](O)/C=C/C(=O)CCl | 0.0 |

C14H12N2:

| isomer | ΔH relative to the lowest isomer listed (kcal/mol) |
| --- | --- |
| N#CC[C@H]1C[C@@H]1/C=C/c1ccc(C#N)cc1 | 0.3 |
| N#CC[C@H]1C[C@H]1/C=C/c1ccc(C#N)cc1 | 0.0 |
| N#CC[C@H]1C[C@@H]1/C=C\c1ccc(C#N)cc1 | 0.0 |
| N#CC[C@H]1C[C@H]1/C=C\c1ccc(C#N)cc1 | 1.2 |

C17H17NO2:

| isomer | ΔH relative to the lowest isomer listed (kcal/mol) |
| --- | --- |
| CC(=O)/C(=C/C1COC1)c1ccc2nccc(C)c2c1 | 0.0 |
| CC(=O)/C(=C\C1COC1)c1ccc2nccc(C)c2c1 | 1.1 |